**Electron affinities of radicals (calculated, isolated molecules, 298.15 K, ±0.5 kcal/mol)**

radical: anion | electron affinity (kcal/mol)
CSC(C)(C)C[NH]: CSC(C)(C)C[NH-] | 23.6
[NH]CCOC(=O)CS: [NH-]CCOC(=O)CS | 28.1
NCCOC(=O)[CH]S: NCCOC(=O)[CH-]S | 41.4
CC#C[CH]C(C)=O: CC#C[CH-]C(C)=O | 42.7
[CH2]C(=O)CC#CC: [CH2-]C(=O)CC#CC | 44.5
[CH2]C(=O)OCC(N)CS: [CH2-]C(=O)OCC(N)CS | 46.2
CSCC#C[CH]C#N: CSCC#C[CH-]C#N | 50.4
C=C[C](CC=O)C(=O)O: C=C[C-](CC=O)C(=O)O | 50.6
[O]CCc1nnco1: [O-]CCc1nnco1 | 53.8
CC(=O)OCC(N)C[S]: CC(=O)OCC(N)C[S-] | 55.1
NCCOC(=O)C[S]: NCCOC(=O)C[S-] | 61.1
Cc1ccnc([O])c1: Cc1ccnc([O-])c1 | 61.6
C=CC([CH]C=O)C(=O)O: C=CC([CH-]C=O)C(=O)O | 70.0
CC(=CB([O])O)[N+](=O)[O-]: CC(=CB([O-])O)[N+](=O)[O-] | 87.0
C=CC(CC=O)C([O])=O: C=CC(CC=O)C(=O)[O-] | 89.4